# Calculated enthalpies of homolysis (isolated molecules, 298.15 K, ±0.02 eV)

## COC(C)(C)CN(C)C

{"bond": "C-C", "radicals_formed": "CO[C](C)C + [CH2]N(C)C", "enthalpy_of_homolysis_ev": 3.261}
{"bond": "C-N", "radicals_formed": "C[N]CC(C)(C)OC + [CH3]", "enthalpy_of_homolysis_ev": 3.325}
{"bond": "C-N", "radicals_formed": "[CH2]C(C)(C)OC + C[N]C", "enthalpy_of_homolysis_ev": 3.393}
{"bond": "C-O", "radicals_formed": "[CH3] + CN(C)CC(C)(C)[O]", "enthalpy_of_homolysis_ev": 3.481}
{"bond": "C-O", "radicals_formed": "C[O] + C[C](C)CN(C)C", "enthalpy_of_homolysis_ev": 3.605}
{"bond": "C-C", "radicals_formed": "CO[C](C)CN(C)C + [CH3]", "enthalpy_of_homolysis_ev": 3.640}
{"bond": "C-H", "radicals_formed": "COC(C)(C)[CH]N(C)C + [H]", "enthalpy_of_homolysis_ev": 3.922}
{"bond": "C-H", "radicals_formed": "[CH2]N(C)CC(C)(C)OC + [H]", "enthalpy_of_homolysis_ev": 4.001}
{"bond": "C-H", "radicals_formed": "[CH2]OC(C)(C)CN(C)C + [H]", "enthalpy_of_homolysis_ev": 4.123}
{"bond": "C-H", "radicals_formed": "[CH2]C(C)(CN(C)C)OC + [H]", "enthalpy_of_homolysis_ev": 4.426}

## COC(C)(C)CO

{"bond": "C-O", "radicals_formed": "[CH3] + CC(C)([O])CO", "enthalpy_of_homolysis_ev": 3.585}
{"bond": "C-C", "radicals_formed": "CO[C](C)C + [CH2]O", "enthalpy_of_homolysis_ev": 3.637}
{"bond": "C-C", "radicals_formed": "CO[C](C)CO + [CH3]", "enthalpy_of_homolysis_ev": 3.766}
{"bond": "C-O", "radicals_formed": "C[O] + C[C](C)CO", "enthalpy_of_homolysis_ev": 3.775}
{"bond": "C-H", "radicals_formed": "[CH2]OC(C)(C)CO + [H]", "enthalpy_of_homolysis_ev": 4.152}
{"bond": "C-H", "radicals_formed": "COC(C)(C)[CH]O + [H]", "enthalpy_of_homolysis_ev": 4.157}
{"bond": "C-O", "radicals_formed": "[CH2]C(C)(C)OC + [OH]", "enthalpy_of_homolysis_ev": 4.178}
{"bond": "C-H", "radicals_formed": "[CH2]C(C)(CO)OC + [H]", "enthalpy_of_homolysis_ev": 4.432}
{"bond": "O-H", "radicals_formed": "COC(C)(C)C[O] + [H]", "enthalpy_of_homolysis_ev": 4.592}

## COCC(C)(C)C(N)=O

{"bond": "C-C", "radicals_formed": "[CH2]OC + C[C](C)C(N)=O", "enthalpy_of_homolysis_ev": 3.461}
{"bond": "C-C", "radicals_formed": "COC[C](C)C(N)=O + [CH3]", "enthalpy_of_homolysis_ev": 3.609}
{"bond": "C-O", "radicals_formed": "[CH3] + CC(C)(C[O])C(N)=O", "enthalpy_of_homolysis_ev": 3.644}
{"bond": "C-C", "radicals_formed": "COC[C](C)C + N[C]=O", "enthalpy_of_homolysis_ev": 3.753}
{"bond": "C-O", "radicals_formed": "C[O] + [CH2]C(C)(C)C(N)=O", "enthalpy_of_homolysis_ev": 3.795}
{"bond": "C-H", "radicals_formed": "CO[CH]C(C)(C)C(N)=O + [H]", "enthalpy_of_homolysis_ev": 4.145}
{"bond": "C-H", "radicals_formed": "[CH2]OCC(C)(C)C(N)=O + [H]", "enthalpy_of_homolysis_ev": 4.209}
{"bond": "C-N", "radicals_formed": "COCC(C)(C)[C]=O + [NH2]", "enthalpy_of_homolysis_ev": 4.311}
{"bond": "C-H", "radicals_formed": "[CH2]C(C)(COC)C(N)=O + [H]", "enthalpy_of_homolysis_ev": 4.426}
{"bond": "N-H", "radicals_formed": "COCC(C)(C)C([NH])=O + [H]", "enthalpy_of_homolysis_ev": 4.902}

## COCC(C)(C)C1CC1

{"bond": "C-C", "radicals_formed": "[CH2]OC + C[C](C)C1CC1", "enthalpy_of_homolysis_ev": 3.561}
{"bond": "C-O", "radicals_formed": "[CH3] + CC(C)(C[O])C1CC1", "enthalpy_of_homolysis_ev": 3.599}
{"bond": "C-C", "radicals_formed": "COC[C](C)C1CC1 + [CH3]", "enthalpy_of_homolysis_ev": 3.720}
{"bond": "C-O", "radicals_formed": "C[O] + [CH2]C(C)(C)C1CC1", "enthalpy_of_homolysis_ev": 3.770}
{"bond": "C-H", "radicals_formed": "CO[CH]C(C)(C)C1CC1 + [H]", "enthalpy_of_homolysis_ev": 4.155}
{"bond": "C-C", "radicals_formed": "COC[C](C)C + [CH]1CC1", "enthalpy_of_homolysis_ev": 4.162}
{"bond": "C-H", "radicals_formed": "[CH2]OCC(C)(C)C1CC1 + [H]", "enthalpy_of_homolysis_ev": 4.164}
{"bond": "C-H", "radicals_formed": "[CH2]C(C)(COC)C1CC1 + [H]", "enthalpy_of_homolysis_ev": 4.416}
{"bond": "C-H", "radicals_formed": "COCC(C)(C)[C]1CC1 + [H]", "enthalpy_of_homolysis_ev": 4.570}
{"bond": "C-H", "radicals_formed": "COCC(C)(C)C1[CH]C1 + [H]", "enthalpy_of_homolysis_ev": 4.693}

## COCC(C)(C)CN

{"bond": "C-C", "radicals_formed": "COC[C](C)C + [CH2]N", "enthalpy_of_homolysis_ev": 3.515}
{"bond": "C-O", "radicals_formed": "[CH3] + CC(C)(CN)C[O]", "enthalpy_of_homolysis_ev": 3.585}
{"bond": "C-C", "radicals_formed": "[CH2]OC + C[C](C)CN", "enthalpy_of_homolysis_ev": 3.687}
{"bond": "C-N", "radicals_formed": "[CH2]C(C)(C)COC + [NH2]", "enthalpy_of_homolysis_ev": 3.750}
{"bond": "C-O", "radicals_formed": "C[O] + [CH2]C(C)(C)CN", "enthalpy_of_homolysis_ev": 3.761}
{"bond": "C-C", "radicals_formed": "COC[C](C)CN + [CH3]", "enthalpy_of_homolysis_ev": 3.858}
{"bond": "C-H", "radicals_formed": "COCC(C)(C)[CH]N + [H]", "enthalpy_of_homolysis_ev": 3.977}
{"bond": "C-H", "radicals_formed": "CO[CH]C(C)(C)CN + [H]", "enthalpy_of_homolysis_ev": 4.152}
{"bond": "C-H", "radicals_formed": "[CH2]OCC(C)(C)CN + [H]", "enthalpy_of_homolysis_ev": 4.166}
{"bond": "N-H", "radicals_formed": "COCC(C)(C)C[NH] + [H]", "enthalpy_of_homolysis_ev": 4.280}
{"bond": "C-H", "radicals_formed": "[CH2]C(C)(CN)COC + [H]", "enthalpy_of_homolysis_ev": 4.424}

## COCC(C)(C)Cl

{"bond": "C-O", "radicals_formed": "[CH3] + CC(C)(Cl)C[O]", "enthalpy_of_homolysis_ev": 3.615}
{"bond": "C-C", "radicals_formed": "[CH2]OC + C[C](C)Cl", "enthalpy_of_homolysis_ev": 3.662}
{"bond": "C-O", "radicals_formed": "C[O] + [CH2]C(C)(C)Cl", "enthalpy_of_homolysis_ev": 3.717}
{"bond": "C-Cl", "radicals_formed": "COC[C](C)C + [Cl]", "enthalpy_of_homolysis_ev": 3.734}
{"bond": "C-C", "radicals_formed": "COC[C](C)Cl + [CH3]", "enthalpy_of_homolysis_ev": 3.853}
{"bond": "C-H", "radicals_formed": "CO[CH]C(C)(C)Cl + [H]", "enthalpy_of_homolysis_ev": 4.080}
{"bond": "C-H", "radicals_formed": "[CH2]OCC(C)(C)Cl + [H]", "enthalpy_of_homolysis_ev": 4.191}
{"bond": "C-H", "radicals_formed": "[CH2]C(C)(Cl)COC + [H]", "enthalpy_of_homolysis_ev": 4.432}